Electron affinities of radicals (calculated, gas phase, 298.15 K, ±2 kJ/mol)

radical: anion | electron affinity (kJ/mol)
- CC(C)C1CCC(=O)[C](C2CC2)C1: CC(C)C1CCC(=O)[C-](C2CC2)C1 | 144
- CC(C)C1C[CH]C(=O)C(C2CC2)C1: CC(C)C1C[CH-]C(=O)C(C2CC2)C1 | 166
- [NH]C1CN(C(N)=O)CCO1: [NH-]C1CN(C(N)=O)CCO1 | 169
- [O]N=CNc1ncc(C(F)(F)S)cn1: [O-]N=CNc1ncc(C(F)(F)S)cn1 | 228
- CC(=O)Oc1cscc1C[O]: CC(=O)Oc1cscc1C[O-] | 241
- [CH2]C(=O)Oc1cscc1CO: [CH2-]C(=O)Oc1cscc1CO | 246
- [NH]C(=O)N1CCOC(N)C1: [NH-]C(=O)N1CCOC(N)C1 | 269
- ON=C[N]c1ncc(C(F)(F)S)cn1: ON=C[N-]c1ncc(C(F)(F)S)cn1 | 287
- ON=CNc1ncc(C(F)(F)[S])cn1: ON=CNc1ncc(C(F)(F)[S-])cn1 | 326